Calculated tautomers (gas phase, 298.15 K, ±0.3 to 0.8 kcal/mol)

| tautomer A | tautomer B | ΔH (A to B) (kcal/mol) | ΔG (A to B) (kcal/mol) |
| --- | --- | --- | --- |
| C=Cc1cc(O)n[nH]1 | CC=C1CC(=O)N=N1 | 14.2 | 13.9 |
| C=Cc1cc(O)n[nH]1 | C=Cc1cc(=O)[nH][nH]1 | 5.9 | 6.4 |
| C=Cc1cc(O)n[nH]1 | C=CC1=NNC(=O)C1 | -1.6 | -1.5 |
| C=Cc1cc(O)n[nH]1 | C=Cc1cc(O)[nH]n1 | 3.0 | 3.0 |
| COc1nc(C(C)C)c[nH]1 | COc1ncc(C(C)C)[nH]1 | 1.1 | 0.9 |
| C#CCOC(=O)C(O)SC | C#CCOC(O)C(=O)SC | 5.4 | 5.1 |
| C#CCOC(=O)C(O)SC | C#CCOC(O)=C(O)SC | 25.4 | 24.4 |
| O=Cc1nnc2ncc(C(=O)OB(O)O)c(S)c2n1 | O=Cc1nnc2c(n1)C(=S)C(C(=O)OB(O)O)C=N2 | 25.5 | 25.2 |
| O=Cc1nnc2ncc(C(=O)OB(O)O)c(S)c2n1 | O=Cc1nnc2[nH]cc(C(=O)OB(O)O)c(=S)c2n1 | 4.2 | 4.2 |
| O=Cc1nnc2ncc(C(=O)OB(O)O)c(S)c2n1 | O=C(OB(O)O)C1=CN=c2nnc(=CO)nc2C1=S | 28.9 | 29.3 |
| NNc1nc[nH]n1 | NN=c1nc[nH][nH]1 | 20.5 | 20.8 |
| NNc1nc[nH]n1 | NN=c1[nH]cn[nH]1 | 10.6 | 9.7 |
| NNc1nc[nH]n1 | NNc1nnc[nH]1 | 6.7 | 6.7 |
| NNc1nc[nH]n1 | NNc1ncn[nH]1 | 0.0 | 0.1 |
| C=CCCCC(=O)O | C=CCCC=C(O)O | 26.3 | 25.6 |
| CN(CBr)C(=O)CCl | CN(CBr)C(O)=CCl | 17.4 | 18.3 |
| CNCC(C)=O | C=C(O)CNC | 10.1 | 11.1 |
| CNCC(C)=O | CNC=C(C)O | 6.1 | 6.8 |